**Calculated tautomers (isolated molecules, 298.15 K, ±0.3 to 0.7 kcal/mol)**

| tautomer A | tautomer B | ΔH (A to B) (kcal/mol) | ΔG (A to B) (kcal/mol) |
| --- | --- | --- | --- |
| COCSCC=O | COCSC=CO | 3.7 | 4.8 |
| CC(=O)C1(NN)CCC2CCCCNC2N1 | C=C(O)C1(NN)CCC2CCCCNC2N1 | 14.7 | 15.1 |
| C=CCOC(=O)C(N)S | C=CCOC(O)=C(N)S | 23.8 | 23.0 |
| C=CCOC(=O)C(N)S | C=CCOC(O)C(N)=S | 7.1 | 7.4 |
| C=CCOC(=O)C(N)S | C=CCOC(O)C(=N)S | 16.8 | 16.4 |
| COC(=O)C=NC(=O)Cc1ccc(F)cc1 | COC(=O)C=NC(O)=Cc1ccc(F)cc1 | 9.2 | 9.2 |
| Cc1ccc2ccc(C#N)cc2n1 | C=C1C=Cc2ccc(C#N)cc2N1 | 14.7 | 15.2 |
| O=C(NCc1ccccc1)OCO | OCOC(O)=NCc1ccccc1 | 18.8 | 19.0 |